Isomers, calculated (isolated molecules, 298.15 K)

C6H9N5O3S2 (±1.1 kJ/mol):

isomer	enthalpy above the lowest of these (kJ/mol)
CS(=O)(=O)[C@H]1CCO[C@@H]1/N=N/c1nnns1	0
CS(=O)(=O)[C@H]1CCO[C@H]1/N=N/c1nnns1	5

C11H7N5OS (±3 kJ/mol):

isomer	enthalpy above the lowest of these (kJ/mol)
O=C(Nc1ccnc2scnc12)c1ccncn1	0
O=C(Nc1ccccc1)c1snc2nnncc12	252

C20H30N2O2 (±4 kJ/mol):

isomer	enthalpy above the lowest of these (kJ/mol)
CN[C@]1(C(C)(C)C)Cc2ccccc2N1C(=O)OC1CCCCC1	0
Cc1cccc(OCCN(/C=N/O)C[C@]23CCCC[C@H]2CCC3)c1	267
C#C[C@]1(C[C@H]2CC[C@@H]3CCO[C@@H]3CC2)CN[C@H](/C=N/O)C[C@@H]1C=C	499

C11H15F3 (±1 kJ/mol):

isomer	enthalpy above the lowest of these (kJ/mol)
C=C[C@@H](C[C@@H](C=C)C(F)(F)F)C1CC1	0
C=C[C@H](C[C@@H](C=C)C(F)(F)F)C1CC1	0

C11H15NO3S (±1.1 kJ/mol):

isomer	enthalpy above the lowest of these (kJ/mol)
C[C@H]1CC[C@H]2[C@H]1C[C@H](O)S[C@]2(C#N)C(=O)O	6
C[C@H]1CC[C@@H]2[C@H]1C[C@H](O)S[C@]2(C#N)C(=O)O	7
C[C@H]1CC[C@H]2[C@H]1C[C@@H](O)S[C@@]2(C#N)C(=O)O	8
C[C@H]1CC[C@H]2[C@H]1C[C@@H](O)S[C@]2(C#N)C(=O)O	0

C10H18O2S (±2 kJ/mol):

isomer	enthalpy above the lowest of these (kJ/mol)
C=CO[C@H](/C=C/[S@@](C)=O)C(C)(C)C	160
CS(=O)(=O)[C@H]1CCC[C@@H](C2CC2)C1	32
C=C[C@H](OC/C=C/C(C)C)[S@](C)=O	188
C=C(C)[C@@H]1CC[C@@H](S(C)(=O)=O)CC1	0
CS(=O)(=O)[C@H]1CCCC[C@@H]1C1CC1	42
C=C(CO/C=C/[S@](C)=O)C(C)(C)C	177

C16H29N3SSi (±1.3 kJ/mol):

isomer	enthalpy above the lowest of these (kJ/mol)
CC(C)(C)[C@H]1CC[C@H](/C=N/c2ncsn2)C[C@H]1[Si](C)(C)C	0
CC(C)(C)[C@H]1CC[C@H](/C=N\c2ncsn2)C[C@@H]1[Si](C)(C)C	15
CC(C)(C)[C@H]1CC[C@H](/C=N\c2ncsn2)C[C@H]1[Si](C)(C)C	4

C5H7NO5S (±0.9 kJ/mol):

isomer	enthalpy above the lowest of these (kJ/mol)
CS(=O)(=O)[C@H]1C(=O)NC(=O)[C@@H]1O	0
CS(=O)(=O)[C@H]1C(=O)NC(=O)[C@H]1O	11